Calculated conformers (isolated molecules, atoms numbered as in the SMILES, hydrogens last, ±0.1 kcal/mol)

C=C(C)C[C@H](CN)C(N)=O

conformer	shape	ΔE (kcal/mol)
1	C1-C2-C4-C5 119°; C2-C4-C5-C6 -55°; C4-C5-C6-N7 -55°; C5-C6-N7-H21 73°; C4-C5-C8-N9 93°; hydrogen bond N9-H···N7 2.05 Å	0.00
2	C1-C2-C4-C5 -118°; C2-C4-C5-C6 51°; C4-C5-C6-N7 167°; C5-C6-N7-H21 179°; C4-C5-C8-N9 149°; hydrogen bond N9-H···N7 2.02 Å	0.64
3	C1-C2-C4-C5 120°; C2-C4-C5-C6 -59°; C4-C5-C6-N7 -178°; C5-C6-N7-H21 76°; C4-C5-C8-N9 -87°	1.89
4	C1-C2-C4-C5 -20°; C2-C4-C5-C6 -63°; C4-C5-C6-N7 -51°; C5-C6-N7-H21 73°; C4-C5-C8-N9 91°; hydrogen bond N9-H···N7 2.06 Å	1.96
5	C1-C2-C4-C5 -59°; C2-C4-C5-C6 -64°; C4-C5-C6-N7 162°; C5-C6-N7-H21 174°; C4-C5-C8-N9 174°; hydrogen bond N9-H···N7 2.05 Å	2.33

CCC(=O)C(=O)CC(F)(F)F

conformer	shape	ΔE (kcal/mol)
1	C1-C2-C3-O4 0°; C2-C3-C5-O6 0°; C3-C5-C7-C8 180°; C5-C7-C8-F9 61°	0.00
2	C1-C2-C3-O4 0°; C2-C3-C5-O6 -17°; C3-C5-C7-C8 -90°; C5-C7-C8-F9 -64°	0.20
3	C1-C2-C3-O4 -110°; C2-C3-C5-O6 25°; C3-C5-C7-C8 87°; C5-C7-C8-F9 63°	0.81

NS(=O)(=O)[C@H]1N[C@H]2CCC[C@H]2N[C@H]2CCCN[C@@H]12

conformer	shape	ΔE (kcal/mol)
1	H19-N1-S2-O3 158°; N1-S2-C5-N6 56°; hydrogen bond N17-H···O4 2.13 Å	0.00
2	H19-N1-S2-O3 -35°; N1-S2-C5-N6 -64°; hydrogen bond N1-H···N17 2.07 Å	0.41
3	H19-N1-S2-O3 -35°; N1-S2-C5-N6 -65°; hydrogen bond N1-H···N17 2.12 Å	0.95
4	H19-N1-S2-O3 130°; N1-S2-C5-N6 172°; hydrogen bond N6-H···N17 2.16 Å; hydrogen bond N17-H···O3 2.29 Å	2.59
5	H19-N1-S2-O3 23°; N1-S2-C5-N6 -104°; hydrogen bond N1-H···N17 2.05 Å; hydrogen bond N6-H···O4 2.08 Å; hydrogen bond N17-H···N6 2.15 Å	3.01